## Conformers of O=C=C(S)Cc1ccco1 (computed, gas phase, atoms numbered as in the SMILES, hydrogens last, ±0.004 eV)

conformer  shape                                                   relative energy (eV)
1          C2-C3-S4-H11 -100°; C2-C3-C5-C6 110°; C3-C5-C6-C7 106°  0.000
2          C2-C3-S4-H11 -99°; C2-C3-C5-C6 113°; C3-C5-C6-C7 113°   0.001
3          C2-C3-S4-H11 103°; C2-C3-C5-C6 -99°; C3-C5-C6-C7 114°   0.046